# Geometry, computed (isolated molecules, Å, at the energy minimum)

## CC(C)(C)[C@H]1CCC[C@H](N(N)/C=N/O)C1, C11H23N3O

Rotational constants (GHz): 1.086, 0.316, 0.290

38
CC(C)(C)[C@H]1CCC[C@H](N(N)/C=N/O)C1
H 3.815 -1.492 -1.097
H 2.313 -1.010 1.542
N -0.939 0.668 2.673
H -2.357 4.874 2.913
H 2.197 -3.416 -1.300
H 3.232 0.108 -0.633
H 1.358 -2.487 1.389
C -1.724 0.129 0.478
C -2.124 0.669 -0.891
C 0.576 -0.436 -0.445
H -2.055 2.833 0.390
C 1.363 -2.713 -1.303
C 1.735 -1.463 -0.506
N -1.214 1.176 1.379
H -2.604 -0.325 0.952
H 3.042 -2.478 0.885
H -1.110 -1.778 -0.239
H 1.136 -2.476 -2.343
C 2.962 -0.814 -1.151
C 2.128 -1.883 0.913
H -0.487 2.047 -1.188
C 0.139 0.089 -1.815
C -1.752 2.437 1.350
O -2.337 4.429 2.064
H -1.250 1.505 -2.671
N -1.836 3.148 2.414
C -0.654 -0.949 0.310
H 0.990 0.486 -2.367
C -0.925 1.176 -1.682
H -2.570 -0.172 -1.429
H 2.797 -0.578 -2.201
H -2.906 1.424 -0.814
H 0.964 0.420 0.120
H -0.386 -1.315 1.297
H -0.272 -0.734 -2.407
H 0.501 -3.223 -0.872
H -0.082 1.107 2.987
H -1.662 1.017 3.301

## CC(C)(C)[C@H]1CCC[C@H](N(N)/C=N\O)C1, C11H23N3O

Rotational constants (GHz): 1.000, 0.358, 0.319

38
CC(C)(C)[C@H]1CCC[C@H](N(N)/C=N\O)C1
C -1.831 0.669 -1.268
H -1.857 -2.314 1.773
C -0.163 0.449 1.103
H -1.702 -1.471 -1.310
H 2.591 1.360 -0.867
C -0.255 -0.724 0.125
H -0.973 0.376 1.834
N 2.046 1.648 -0.065
C -0.324 1.800 0.412
H -2.450 1.787 0.467
H -2.822 0.700 -1.724
N 1.468 3.642 -2.186
H -1.192 -3.376 -0.447
H 0.776 0.435 1.647
H 0.260 -4.153 0.173
H -0.299 2.587 1.180
H 2.863 3.104 -3.293
H 2.194 -1.941 0.341
C 0.073 -2.088 0.783
C -1.676 1.837 -0.303
H 0.380 -3.006 -1.164
N 0.763 2.023 -0.558
H 1.797 -3.081 1.632
C -0.137 -3.219 -0.226
H 1.772 -1.349 1.946
C -1.616 -0.673 -0.574
H -1.103 0.773 -2.076
H 0.509 -0.570 -0.646
C 0.711 3.227 -1.238
O 2.423 2.669 -2.559
H -0.593 -1.648 2.813
H -0.585 -3.358 2.400
C -0.794 -2.360 2.013
C 1.545 -2.110 1.202
H -1.824 2.781 -0.828
H 2.508 2.476 0.303
H -0.073 3.927 -0.975
H -2.411 -0.829 0.163

## CC(C)(C)[C@H]1CCC[C@@H](N(N)/C=N\O)C1, C11H23N3O

Rotational constants (GHz): 1.035, 0.306, 0.267

38
CC(C)(C)[C@H]1CCC[C@@H](N(N)/C=N\O)C1
C -2.827 1.216 1.874
C 0.682 -1.244 -0.792
H -0.612 0.164 3.150
H -1.723 0.961 -1.386
H -0.798 1.897 3.423
C -1.362 1.269 1.433
O 4.826 -1.615 -1.399
C -0.497 1.148 2.690
H -3.073 0.238 2.293
H -3.510 1.415 1.050
C -1.935 0.072 -0.785
H 2.432 -2.374 0.625
H -0.052 2.728 0.477
H 1.058 -0.032 0.934
H -1.954 -2.059 -1.061
H 0.460 -2.136 -0.197
N 2.095 -1.359 -1.163
H 0.559 1.304 2.478
H 3.192 -0.611 -2.618
C -1.094 2.626 0.782
C -1.064 0.089 0.474
H 0.682 0.873 -0.532
H -0.008 -2.187 -2.590
H 5.739 -1.860 -1.236
N 2.557 -0.250 -1.921
H -1.723 2.785 -0.094
C -1.668 -1.170 -1.631
H -1.302 -0.822 1.042
H -2.294 -1.155 -2.524
H -3.013 1.967 2.643
C 0.407 -0.005 0.058
C 2.926 -1.936 -0.233
N 4.198 -2.107 -0.222
C -0.200 -1.271 -2.028
H 3.120 0.340 -1.317
H 0.075 -0.429 -2.665
H -2.992 0.107 -0.521
H -1.309 3.425 1.493

## CC(C)(C)[C@H]1CCC[C@H](NO)N1, C9H20N2O

Rotational constants (GHz): 1.306, 0.698, 0.547

32
CC(C)(C)[C@H]1CCC[C@H](NO)N1
H -1.215 0.993 1.772
H -1.286 -2.260 -0.817
C -0.421 0.290 1.523
H 2.177 0.229 -1.950
H -2.930 0.850 0.484
C 2.008 -0.238 1.863
H -3.379 0.810 -1.217
C 2.149 -0.428 0.354
C -2.544 0.947 -0.530
H 1.811 -1.220 2.300
H 0.138 1.234 -0.298
H 0.731 0.731 3.301
O 3.038 0.492 -1.603
C -1.452 -0.080 -0.832
N 0.892 -0.680 -0.341
C -1.999 -1.479 -0.545
C -1.096 0.023 -2.316
H 2.798 -1.284 0.139
H 0.610 -1.637 -0.170
N 2.699 0.789 -0.233
H 1.128 1.725 1.907
H -2.265 -1.604 0.504
H 3.612 0.953 0.175
H -2.167 1.964 -0.657
H -0.357 -0.724 -2.599
C 0.870 0.712 2.219
H -1.988 -0.123 -2.927
H -0.729 -0.696 1.885
H 2.955 0.110 2.283
H -0.688 1.010 -2.545
C -0.199 0.239 0.011
H -2.899 -1.651 -1.137

## CC(C)(C)[C@H]1CCC[C@H](Nc2cccc3ccccc23)N1, C19H26N2

Rotational constants (GHz): 0.473, 0.210, 0.200

47
CC(C)(C)[C@H]1CCC[C@H](Nc2cccc3ccccc23)N1
C 2.540 0.911 0.046
C 1.187 3.200 -3.220
H 1.621 0.234 2.582
C 1.650 2.426 -2.128
C 0.834 2.306 -0.971
H 3.516 1.875 -3.069
H 2.921 0.336 0.878
H -2.127 0.906 2.025
C 3.337 1.044 -1.108
H -2.544 0.043 3.483
H -1.794 4.222 -1.995
H 0.312 -1.436 -1.649
C 0.630 0.219 2.129
H 1.820 3.285 -4.094
H 0.250 -3.188 -1.868
H 4.299 0.551 -1.136
N 0.519 1.407 1.277
H 1.232 -1.126 0.751
C -2.105 -2.595 -0.870
H -0.470 -4.633 0.068
C -0.788 -2.505 -0.100
H -1.056 2.933 -0.088
C -0.591 -3.773 0.729
H -2.862 -1.347 1.424
C -0.800 -1.238 0.782
H -0.349 1.277 3.718
H -0.196 -0.466 3.959
H -1.007 -0.399 0.093
H -1.450 -3.970 1.371
C 0.345 -2.395 -1.126
C -0.421 0.308 3.225
H 0.295 -3.691 1.357
C 2.909 1.778 -2.180
C 1.301 1.519 0.135
N 0.496 -1.057 1.441
H -2.083 -3.453 -1.543
C -0.415 2.977 -0.957
H -0.435 1.687 1.132
H -2.268 -1.699 -1.472
C -1.873 -1.226 1.866
H -1.699 -2.067 2.540
H -0.365 4.421 -4.021
C -0.028 3.833 -3.180
H 1.329 -2.503 -0.669
C -1.822 0.072 2.667
H -2.959 -2.721 -0.205
C -0.838 3.718 -2.032

## CC(C)(C)[C@H]1CCC[C@]1(Cl)CSc1ncco1, C13H20ClNOS

Rotational constants (GHz): 0.700, 0.225, 0.218

37
CC(C)(C)[C@H]1CCC[C@]1(Cl)CSc1ncco1
C 2.287 -0.951 1.252
H 3.450 0.890 -1.406
H -0.869 2.103 -2.449
H 4.286 0.223 -0.006
H -0.292 -1.954 1.138
H 1.945 -0.162 1.923
C 3.325 0.595 -0.365
H 2.029 -2.547 -0.925
H -1.557 1.225 -0.337
H -3.585 2.691 2.926
N -2.700 0.925 2.049
H 3.069 1.484 0.214
H 3.309 -1.209 1.532
H -0.726 -0.296 1.597
H -5.936 1.229 2.621
S -2.600 -1.612 0.976
Cl -0.495 -2.006 -1.650
C -0.871 -1.082 0.856
C -0.622 1.054 -2.295
C -4.907 1.031 2.396
C 0.901 0.157 -0.574
H 2.625 -1.433 -2.151
H 1.410 1.791 -1.920
C 0.867 0.849 -1.951
C -3.279 -0.166 1.662
C 2.258 -0.497 -0.210
H -0.878 0.521 -3.209
H 3.690 -1.959 -0.851
O -4.620 -0.189 1.833
H 1.677 -1.836 1.419
C -0.459 -0.583 -0.521
H 1.350 0.222 -2.700
H 0.760 0.945 0.179
C -3.751 1.707 2.528
C 2.663 -1.680 -1.091
H -2.359 0.049 -1.379
C -1.394 0.471 -1.110